**Isomers (calculated, gas phase, 298.15 K)**

C12H15F5N2O3S (±0.3 kcal/mol)

isomer                                                                    enthalpy above the lowest of these (kcal/mol)
CN[C@@H]1[C@H]2[C@@H](S(N)(=O)=O)C[C@@]2(F)[C@@H](C#COC(F)(F)F)C[C@@H]1F  0.0
CN[C@@H]1[C@@H]2[C@H](S(N)(=O)=O)C[C@]2(F)[C@@H](C#COC(F)(F)F)C[C@H]1F    0.9
CN[C@@H]1[C@@H]2[C@@H](S(N)(=O)=O)C[C@@]2(F)[C@H](C#COC(F)(F)F)C[C@H]1F   9.0
CN[C@@H]1[C@@H]2[C@H](S(N)(=O)=O)C[C@@]2(F)[C@@H](C#COC(F)(F)F)C[C@H]1F   12.7

C3H7NO4S (±0.19 kcal/mol)

isomer                            enthalpy above the lowest of these (kcal/mol)
C[C@@H](O[N+](=O)[O-])[S@](C)=O   0.0
C[C@@H](O[N+](=O)[O-])[S@@](C)=O  0.5

C7H6BrNO (±0.5 kcal/mol)

isomer              enthalpy above the lowest of these (kcal/mol)
CC(=O)c1cccc(Br)n1  0.0
CC(=O)c1cnccc1Br    7.5